**Calculated geometry (gas phase, Å, at the energy minimum)**

20
C6H12O2
H -1.865 -0.510 -0.125
H -0.608 1.461 1.778
H -1.563 1.873 0.347
C 0.068 0.733 -1.533
H 1.963 -0.580 -0.072
H 0.488 -0.111 -2.083
O -0.883 -1.132 1.617
H 0.593 -2.185 -0.674
C -0.347 -2.118 -0.131
C -0.555 1.659 0.707
O -0.167 -2.397 1.275
C 1.465 0.216 0.483
H -0.938 0.922 -1.913
H 0.055 2.549 0.554
H 1.449 -0.060 1.536
H 2.062 1.120 0.368
H 0.679 1.608 -1.752
C 0.050 0.466 -0.031
H -1.092 -2.781 -0.569
C -0.853 -0.734 0.218

Structure: CC(C)(C)[C@H]1COO1

27
C11H13NOS
H 4.998 2.270 1.783
C -0.914 0.571 -0.103
H 6.391 1.505 0.987
C -3.141 -0.352 -0.465
H 0.811 -1.579 -0.059
H -5.804 -3.395 -0.099
O 4.655 0.553 0.669
C -6.035 -2.843 -1.005
S -5.535 -1.133 -0.839
H 0.637 2.683 0.301
H -7.112 -2.833 -1.163
C 5.345 1.770 0.877
C 0.530 0.556 0.096
H -5.546 -3.298 -1.862
H -1.373 1.555 -0.108
H 3.059 2.767 0.650
N -3.882 -1.392 -0.625
C 1.292 -0.624 0.097
H -3.547 0.663 -0.465
H -1.335 -1.509 -0.281
C -1.717 -0.496 -0.277
C 3.312 0.630 0.492
C 2.657 -0.590 0.291
C 1.202 1.760 0.298
H 5.227 2.441 0.024
H 3.246 -1.496 0.290
C 2.580 1.812 0.497

Structure: COc1ccc(/C=C/C=N/SC)cc1

27
C11H13NOS
C -0.260 -1.268 -0.055
H -0.508 1.433 0.448
C 4.364 2.622 -2.291
H 5.022 1.957 -1.729
C -2.168 -2.364 0.980
H 1.986 -1.491 -1.442
H 4.858 3.575 -2.447
C 2.662 0.533 -1.574
H -5.899 -1.005 3.581
H -5.961 -2.307 2.371
H 3.542 0.265 -2.138
C -1.393 -1.181 0.668
C 1.773 -0.463 -1.176
C 1.244 2.165 -0.503
H 4.130 2.171 -3.257
H -1.793 -3.310 0.597
C -5.337 -1.807 3.106
C 0.375 1.167 -0.117
H -4.999 -2.513 3.859
H 1.056 3.199 -0.252
H -1.752 -0.228 1.035
H 0.045 -2.255 -0.391
C 2.396 1.855 -1.234
O 3.185 2.908 -1.563
N -3.257 -2.445 1.661
S -3.933 -1.037 2.305
C 0.622 -0.176 -0.445

Structure: COc1ccc(/C=C/C=N\SC)cc1

27
C11H13NOS
H 1.544 3.159 -0.269
H 0.756 -0.109 -5.798
H -1.122 -0.292 1.130
C 1.148 1.227 1.534
C 0.855 -0.133 -0.560
S -2.716 -1.766 2.730
C 0.372 0.614 2.449
H 0.565 0.782 3.501
H 1.499 -1.068 -4.500
H -0.244 -0.705 -4.456
H 0.638 -1.202 -2.399
C 1.026 0.894 -2.730
H 0.731 -1.028 0.033
C 1.092 1.086 0.074
H -2.251 -2.992 4.735
C -3.077 -2.390 4.369
C 0.816 -0.238 -1.949
C -0.770 -0.229 2.160
N -1.359 -0.844 3.126
O 1.010 0.906 -4.087
C 1.292 2.120 -2.114
C 0.738 -0.322 -4.735
C 1.333 2.206 -0.736
H 1.899 1.916 1.904
H -3.277 -1.567 5.049
H -3.967 -3.009 4.274
H 1.467 2.986 -2.736

Structure: COc1ccc(/C=C\C=N\SC)cc1